**Reaction enthalpies from bond strengths (calculated, gas phase, 298.15 K, bond dissociation enthalpies in kJ/mol, from a machine-learned potential, ±2 kJ/mol)**

COCNCOC(C)=O + Cl (hydrogen chloride) -> COCCl + CC(=O)OCN; broken C-N in COCNCOC(C)=O 367, Cl-H in Cl (hydrogen chloride) 431; formed C-Cl in COCCl 349, N-H in CC(=O)OCN 432; ΔH 798 - 781 = 17 kJ/mol

N#Cc1nc(CN)co1 + O (water) -> N#CO + NCc1cocn1; broken C-C in N#Cc1nc(CN)co1 557, O-H in O (water) 496; formed C-O in N#CO 492, C-H in NCc1cocn1 496; ΔH 1053 - 988 = 65 kJ/mol

CC(N)(C#N)CCN + S (hydrogen sulfide) -> CC(N)(C#N)C(S)CN + [H][H] (hydrogen); broken C-H in CC(N)(C#N)CCN 423, S-H in S (hydrogen sulfide) 380; formed C-S in CC(N)(C#N)C(S)CN 311, H-H in [H][H] (hydrogen) 435; ΔH 803 - 746 = 57 kJ/mol

COC(=O)CS(N)(=O)=O + C (methane) -> CNS(=O)(=O)CC(=O)OC + [H][H] (hydrogen); broken N-H in COC(=O)CS(N)(=O)=O 454, C-H in C (methane) 438; formed N-C in CNS(=O)(=O)CC(=O)OC 380, H-H in [H][H] (hydrogen) 435; ΔH 892 - 815 = 77 kJ/mol

COCC=CCC(C)=O + [H][H] (hydrogen) -> C=CCOC + CC(C)=O (acetone); broken C-C in COCC=CCC(C)=O 399, H-H in [H][H] (hydrogen) 435; formed C-H in C=CCOC 465, C-H in CC(C)=O (acetone) 403; ΔH 834 - 868 = -34 kJ/mol

C1=NC1c1ccncc1 + F (hydrogen fluoride) -> Fc1ccncc1 + C1=NC1; broken C-C in C1=NC1c1ccncc1 455, F-H in F (hydrogen fluoride) 570; formed C-F in Fc1ccncc1 528, C-H in C1=NC1 432; ΔH 1025 - 960 = 65 kJ/mol